## Enthalpies of homolysis (computed, isolated molecules, 298.15 K, ±2 kJ/mol)

### C#CCC=CSC(C=C)CC(=O)O

bond: radicals formed | enthalpy of homolysis (kJ/mol)
C-S: C#CCC=C[S] + C=C[CH]CC(=O)O | 221
C-C: C#CCC=CS[CH]C=C + [CH2]C(=O)O | 287
C-H: C#C[CH]C=CSC(C=C)CC(=O)O + [H] (hydrogen atom) | 319
C-H: C#CCC=CS[C](C=C)CC(=O)O + [H] (hydrogen atom) | 343
C-S: [CH]=CCC#C + C=CC([S])CC(=O)O | 368
C-C: C#C[CH2] + [CH]=CSC(C=C)CC(=O)O | 378
C-C: C#CCC=CSC([CH2])C=C + O=[C]O | 387
C-H: C#CCC=CSC([CH]C(=O)O)C=C + [H] (hydrogen atom) | 392
C-C: C#CCC=CS[CH]CC(=O)O + [CH]=C (vinyl radical) | 399
C-H: C#CCC=[C]SC(C=C)CC(=O)O + [H] (hydrogen atom) | 433
C-C: [C]#C + [CH2]C=CSC(C=C)CC(=O)O | 452
C-H: C#CCC=CSC([C]=C)CC(=O)O + [H] (hydrogen atom) | 457
C-H: C#CC[C]=CSC(C=C)CC(=O)O + [H] (hydrogen atom) | 458
O-H: C#CCC=CSC(C=C)CC([O])=O + [H] (hydrogen atom) | 459
C-O: C#CCC=CSC(C=C)C[C]=O + [OH] (hydroxyl radical) | 460
C-H: [CH]=CC(CC(=O)O)SC=CCC#C + [H] (hydrogen atom) | 464
C-H: [C]#CCC=CSC(C=C)CC(=O)O + [H] (hydrogen atom) | 558

### CSc1nccc(C(C)C)n1

C-S: [CH3] (methyl radical) + CC(C)c1ccnc([S])n1 | 322
C-C: C[CH]c1ccnc(SC)n1 + [CH3] (methyl radical) | 325
C-S: C[S] + CC(C)c1ccn[c]n1 | 361
C-H: CSc1nccc([C](C)C)n1 + [H] (hydrogen atom) | 363
C-H: [CH2]Sc1nccc(C(C)C)n1 + [H] (hydrogen atom) | 397
C-C: CSc1n[c]ccn1 + C[CH]C (isopropyl radical) | 412
C-H: [CH2]C(C)c1ccnc(SC)n1 + [H] (hydrogen atom) | 429
C-H: CSc1n[c]cc(C(C)C)n1 + [H] (hydrogen atom) | 446
C-H: CSc1nc[c]c(C(C)C)n1 + [H] (hydrogen atom) | 480

### Nc1cnccc1C(F)(F)F

N-H: [NH]c1cnccc1C(F)(F)F + [H] (hydrogen atom) | 392
C-N: [NH2] (amino radical) + FC(F)(F)c1[c]cncc1 | 445
C-H: Nc1[c]nccc1C(F)(F)F + [H] (hydrogen atom) | 446
C-H: Nc1cn[c]cc1C(F)(F)F + [H] (hydrogen atom) | 457
C-C: Nc1[c]ccnc1 + F[C](F)F | 458
C-H: Nc1cnc[c]c1C(F)(F)F + [H] (hydrogen atom) | 478
C-F: Nc1cnccc1[C](F)F + [F] (fluorine atom) | 498

### Nc1ccccc1C(F)(F)F

N-H: [NH]c1ccccc1C(F)(F)F + [H] (hydrogen atom) | 391
C-N: [NH2] (amino radical) + FC(F)(F)c1[c]cccc1 | 443
C-C: Nc1[c]cccc1 + F[C](F)F | 466
C-H: Nc1c[c]ccc1C(F)(F)F + [H] (hydrogen atom) | 472
C-H: Nc1[c]cccc1C(F)(F)F + [H] (hydrogen atom) | 475
C-H: Nc1ccc[c]c1C(F)(F)F + [H] (hydrogen atom) | 476
C-H: Nc1cc[c]cc1C(F)(F)F + [H] (hydrogen atom) | 478
C-F: Nc1ccccc1[C](F)F + [F] (fluorine atom) | 503

### COCCC(C)OC(=O)CC#N

C-C: COCCC(C)O[C]=O + [CH2]C#N | 350
C-O: [CH3] (methyl radical) + CC(CC[O])OC(=O)CC#N | 355
C-O: C[O] (methoxy radical) + [CH2]CC(C)OC(=O)CC#N | 367
C-C: [CH2]OC + [CH2]C(C)OC(=O)CC#N | 376
C-H: COCCC(C)OC(=O)[CH]C#N + [H] (hydrogen atom) | 384
C-C: COCC[CH]OC(=O)CC#N + [CH3] (methyl radical) | 385
C-C: [CH2]COC + C[CH]OC(=O)CC#N | 387
C-H: CO[CH]CC(C)OC(=O)CC#N + [H] (hydrogen atom) | 399
C-O: C[CH]CCOC + N#CCC([O])=O | 400
C-H: [CH2]OCCC(C)OC(=O)CC#N + [H] (hydrogen atom) | 405
C-H: COCC[C](C)OC(=O)CC#N + [H] (hydrogen atom) | 419
C-H: COC[CH]C(C)OC(=O)CC#N + [H] (hydrogen atom) | 423
C-H: [CH2]C(CCOC)OC(=O)CC#N + [H] (hydrogen atom) | 431
C-O: COCCC(C)[O] + N#CC[C]=O | 432
C-C: [CH2]C(=O)OC(C)CCOC + [C]#N | 480

### CC(=O)CNCCl

C-C: C[C]=O (acetyl radical) + [CH2]NCCl | 328
C-H: CC(=O)[CH]NCCl + [H] (hydrogen atom) | 334
C-Cl: [CH2]NCC(C)=O + [Cl] (chlorine atom) | 342
C-N: [CH2]C(C)=O + [NH]CCl | 342
C-N: CC(=O)C[NH] + [CH2]Cl | 362
C-C: [CH3] (methyl radical) + O=[C]CNCCl | 363
C-H: [CH2]C(=O)CNCCl + [H] (hydrogen atom) | 403
C-H: CC(=O)CN[CH]Cl + [H] (hydrogen atom) | 405
N-H: CC(=O)C[N]CCl + [H] (hydrogen atom) | 429